**Calculated effects of one substituent (isolated molecules, 298.15 K, ±2 kJ/mol)**

**Addition of hydrogen cyanide to the carbonyl group with C#N**

{"substituent": "cyano", "molecule": "N#CCC(=O)C(O)C(=O)O", "product": "N#CCC(O)(C#N)C(O)C(=O)O", "reaction_enthalpy_kj_per_mol": -47}
{"substituent": "vinyl", "molecule": "C=CCC(=O)C(O)C(=O)O", "product": "C=CCC(O)(C#N)C(O)C(=O)O", "reaction_enthalpy_kj_per_mol": -43}
{"substituent": "4-fluorophenyl", "molecule": "O=C(O)C(O)C(=O)Cc1ccc(F)cc1", "product": "N#CC(O)(Cc1ccc(F)cc1)C(O)C(=O)O", "reaction_enthalpy_kj_per_mol": -40}
{"substituent": "hydroxy", "molecule": "O=C(O)C(O)C(=O)CO", "product": "N#CC(O)(CO)C(O)C(=O)O", "reaction_enthalpy_kj_per_mol": -40}
{"substituent": "H", "molecule": "CC(=O)C(O)C(=O)O", "product": "CC(O)(C#N)C(O)C(=O)O", "reaction_enthalpy_kj_per_mol": -40}
{"substituent": "4-methylphenyl", "molecule": "Cc1ccc(CC(=O)C(O)C(=O)O)cc1", "product": "Cc1ccc(CC(O)(C#N)C(O)C(=O)O)cc1", "reaction_enthalpy_kj_per_mol": -39}
{"substituent": "dimethylphosphino", "molecule": "CP(C)CC(=O)C(O)C(=O)O", "product": "CP(C)CC(O)(C#N)C(O)C(=O)O", "reaction_enthalpy_kj_per_mol": -25}
{"substituent": "trimethylsilyl", "molecule": "C[Si](C)(C)CC(=O)C(O)C(=O)O", "product": "C[Si](C)(C)CC(O)(C#N)C(O)C(=O)O", "reaction_enthalpy_kj_per_mol": -21}

**Bond dissociation enthalpy**

{"substituent": "acetamido", "molecule": "CC(=O)NC(O)C(=O)CP(C)C", "product": "CC(=O)N[CH]C(=O)CP(C)C + [OH]", "bond_dissociation_enthalpy_kj_per_mol": 340}
{"substituent": "silyl", "molecule": "CP(C)CC(=O)C(O)[SiH3]", "product": "CP(C)CC(=O)[CH][SiH3] + [OH]", "bond_dissociation_enthalpy_kj_per_mol": 362}
{"substituent": "chloromethyl", "molecule": "CP(C)CC(=O)C(O)CCl", "product": "CP(C)CC(=O)[CH]CCl + [OH]", "bond_dissociation_enthalpy_kj_per_mol": 372}
{"substituent": "propargyl", "molecule": "C#CCC(O)C(=O)CP(C)C", "product": "C#CC[CH]C(=O)CP(C)C + [OH]", "bond_dissociation_enthalpy_kj_per_mol": 375}
{"substituent": "isopropyl", "molecule": "CC(C)C(O)C(=O)CP(C)C", "product": "CC(C)[CH]C(=O)CP(C)C + [OH]", "bond_dissociation_enthalpy_kj_per_mol": 375}
{"substituent": "H", "molecule": "CP(C)CC(=O)CO", "product": "[CH2]C(=O)CP(C)C + [OH]", "bond_dissociation_enthalpy_kj_per_mol": 379}
{"substituent": "carboxy", "molecule": "CP(C)CC(=O)C(O)C(=O)O", "product": "CP(C)CC(=O)[CH]C(=O)O + [OH]", "bond_dissociation_enthalpy_kj_per_mol": 379}

{"substituent": "amino", "molecule": "CS(=O)CC(=S)OCN", "product": "[CH2]S(C)=O + NCO[C]=S", "bond_dissociation_enthalpy_kj_per_mol": 362}
{"substituent": "H", "molecule": "COC(=S)CS(C)=O", "product": "CO[C]=S + [CH2]S(C)=O", "bond_dissociation_enthalpy_kj_per_mol": 369}
{"substituent": "propargyl", "molecule": "C#CCCOC(=S)CS(C)=O", "product": "C#CCCO[C]=S + [CH2]S(C)=O", "bond_dissociation_enthalpy_kj_per_mol": 370}
{"substituent": "difluoromethyl", "molecule": "CS(=O)CC(=S)OCC(F)F", "product": "[CH2]S(C)=O + FC(F)CO[C]=S", "bond_dissociation_enthalpy_kj_per_mol": 373}
{"substituent": "methoxycarbonyl", "molecule": "COC(=O)COC(=S)CS(C)=O", "product": "COC(=O)CO[C]=S + [CH2]S(C)=O", "bond_dissociation_enthalpy_kj_per_mol": 375}
{"substituent": "4-cyanophenyl", "molecule": "CS(=O)CC(=S)OCc1ccc(C#N)cc1", "product": "[CH2]S(C)=O + N#Cc1ccc(CO[C]=S)cc1", "bond_dissociation_enthalpy_kj_per_mol": 379}